Computed bond lengths and angles of C[Si](C)(CS(=O)(=O)N(C(=O)O)c1ccncn1)c1cc(F)nnn1 (isolated molecules, atoms numbered as in the SMILES, hydrogens last):

bond	length (Å)
C1-Si2	1.854
Si2-C3	1.855
Si2-C4	1.899
C4-S5	1.748
S5=O6	1.439
S5=O7	1.423
S5-N8	1.677
N8-C9	1.434
C9=O10	1.195
C9-O11	1.321
N8-C12	1.434
C12:C13	1.386
C13:C14	1.384
C14:N15	1.337
N15:C16	1.328
C16:N17	1.337
Si2-C18	1.887
C18:C19	1.381
C19:C20	1.381
C20-F21	1.322
C20:N22	1.312
N22:N23	1.332
N23:N24	1.310
N17:C12	1.323
N24:C18	1.355
C1-H25	1.091
C1-H26	1.090
C1-H27	1.090
C3-H28	1.091
C3-H29	1.091
C3-H30	1.090
C4-H31	1.092
C4-H32	1.089
O11-H33	0.977
C13-H34	1.077
C14-H35	1.082
C16-H36	1.082
C19-H37	1.080

angle	value (degrees)
C1-Si2-C3	113.6
C1-Si2-C4	107.2
C1-Si2-C18	109.2
C3-Si2-C4	112.8
C3-Si2-C18	110.6
C4-Si2-C18	102.9
Si2-C4-S5	111.7
C4-S5-O6	108.1
C4-S5-O7	109.6
C4-S5-N8	107.2
O6-S5-O7	119.0
O6-S5-N8	105.8
O7-S5-N8	106.5
S5-N8-C9	125.9